## Geometry (computed, gas phase, Å, at the energy minimum)

### NC(=O)c1cc(Cc2ccccc2)[nH]n1, C11H11N3O

Rotational constants (GHz): 1.927, 0.257, 0.248

26
NC(=O)c1cc(Cc2ccccc2)[nH]n1
N -3.81 1.22 -2.93
C -3.15 0.04 -2.90
O -3.32 -0.85 -3.71
C -2.17 -0.09 -1.80
C -1.33 -1.19 -1.54
C -0.62 -0.83 -0.42
C 0.41 -1.56 0.39
C 1.37 -0.63 1.10
C 2.25 0.16 0.36
C 3.13 1.02 1.00
C 3.13 1.11 2.39
C 2.24 0.34 3.13
C 1.37 -0.53 2.48
N -1.05 0.41 -0.08
N -1.99 0.88 -0.91
H -4.52 1.36 -3.63
H -3.65 1.90 -2.21
H -1.27 -2.10 -2.11
H -0.09 -2.19 1.13
H 0.96 -2.23 -0.27
H 2.25 0.09 -0.72
H 3.82 1.62 0.42
H 3.81 1.79 2.89
H 2.24 0.41 4.21
H 0.68 -1.13 3.06
H -0.71 0.98 0.67

### CC(=O)Oc1cc(-c2ccccc2)c(CO)o1, C13H12O4

Rotational constants (GHz): 0.808, 0.265, 0.205

29
CC(=O)Oc1cc(-c2ccccc2)c(CO)o1
C -5.28 -1.36 -0.27
C -3.98 -0.63 -0.41
O -3.79 0.41 -0.98
O -2.99 -1.33 0.23
C -1.72 -0.85 0.24
C -1.07 0.22 -0.27
C 0.30 0.05 0.13
C 1.42 0.94 -0.19
C 2.71 0.43 -0.40
C 3.76 1.30 -0.69
C 3.54 2.67 -0.78
C 2.26 3.17 -0.58
C 1.21 2.32 -0.29
C 0.35 -1.10 0.86
C 1.42 -1.84 1.56
O 2.11 -2.78 0.74
O -0.91 -1.67 0.93
H -5.54 -1.45 0.78
H -5.18 -2.36 -0.68
H -6.05 -0.81 -0.80
H -1.49 1.01 -0.87
H 2.87 -0.63 -0.36
H 4.75 0.89 -0.85
H 4.36 3.33 -1.01
H 2.08 4.24 -0.66
H 0.21 2.72 -0.13
H 1.00 -2.33 2.44
H 2.18 -1.14 1.89
H 1.46 -3.40 0.39

### N[C@H]1CC[C@@H]1Cl, C4H8ClN

Rotational constants (GHz): 4.381, 2.160, 1.557

14
N[C@H]1CC[C@@H]1Cl
N -1.61 0.42 1.09
C -0.72 0.17 -0.01
C 0.50 1.09 -0.19
C 1.26 -0.11 -0.78
C 0.27 -1.01 -0.03
Cl -0.25 -2.53 -0.78
H -1.12 0.36 1.98
H -2.37 -0.24 1.11
H -1.30 0.15 -0.93
H 0.37 1.98 -0.81
H 0.91 1.39 0.78
H 2.32 -0.23 -0.55
H 1.11 -0.19 -1.86
H 0.62 -1.24 0.97

### Cc1cn([C@](C)(CCO)n2cccn2)nn1, C10H15N5O

Rotational constants (GHz): 0.802, 0.427, 0.404

31
Cc1cn([C@](C)(CCO)n2cccn2)nn1
C -3.72 -1.45 1.09
C -2.49 -0.62 1.13
C -1.45 -0.54 0.25
N -0.60 0.37 0.80
C 0.66 0.87 0.26
C 1.42 1.62 1.35
C 0.43 1.80 -0.93
C -0.54 1.35 -2.01
O -0.25 0.09 -2.58
N 1.44 -0.31 -0.12
C 1.64 -1.41 0.64
C 2.57 -2.19 -0.01
C 2.89 -1.46 -1.17
N 2.21 -0.31 -1.22
N -1.10 0.83 1.97
N -2.23 0.23 2.17
H -4.61 -0.82 1.07
H -3.73 -2.08 0.20
H -3.79 -2.09 1.96
H -1.24 -1.01 -0.70
H 2.37 1.94 0.93
H 0.86 2.49 1.68
H 1.60 0.98 2.21
H 0.05 2.74 -0.52
H 1.41 2.01 -1.37
H -1.55 1.29 -1.61
H -0.55 2.13 -2.78
H 0.70 -0.03 -2.56
H 1.10 -1.56 1.56
H 2.95 -3.15 0.29
H 3.57 -1.71 -1.96

### Cc1cc2c(c(C(F)(F)F)c1)[C@H](Br)CC2, C11H10BrF3

Rotational constants (GHz): 0.570, 0.401, 0.280

25
Cc1cc2c(c(C(F)(F)F)c1)[C@H](Br)CC2
C 0.10 1.31 3.28
C 0.07 0.78 1.87
C -0.21 -0.56 1.62
C -0.26 -1.02 0.31
C -0.05 -0.15 -0.76
C 0.26 1.18 -0.52
C 0.57 2.11 -1.65
F 1.59 1.66 -2.39
F -0.47 2.25 -2.49
F 0.90 3.34 -1.23
C 0.31 1.64 0.79
C -0.19 -0.90 -2.05
Br -2.04 -0.69 -2.72
C 0.02 -2.36 -1.63
C -0.53 -2.42 -0.19
H -0.87 1.74 3.55
H 0.85 2.10 3.38
H 0.32 0.52 3.99
H -0.38 -1.24 2.44
H 0.56 2.67 0.99
H 0.43 -0.56 -2.87
H 1.10 -2.54 -1.61
H -0.45 -3.06 -2.31
H -0.04 -3.18 0.41
H -1.60 -2.62 -0.20

### CC(=O)N[C@]1(/C=N/O)CCC[C@H](S(N)(=O)=O)C1, C9H17N3O4S

Rotational constants (GHz): 0.565, 0.285, 0.244

34
CC(=O)N[C@]1(/C=N/O)CCC[C@H](S(N)(=O)=O)C1
C -2.03 2.21 3.08
C -1.31 1.83 1.81
O -0.77 2.66 1.10
N -1.33 0.50 1.50
C -0.76 -0.09 0.28
C -1.42 0.56 -0.91
N -2.25 -0.09 -1.61
O -2.77 0.72 -2.64
C -1.02 -1.59 0.36
C -0.30 -2.39 -0.73
C 1.19 -2.09 -0.74
C 1.41 -0.59 -0.89
S 3.16 -0.26 -0.93
N 3.22 1.36 -1.23
O 3.70 -0.92 -2.08
O 3.69 -0.49 0.38
C 0.75 0.18 0.25
H -1.38 2.86 3.65
H -2.92 2.76 2.82
H -2.30 1.35 3.69
H -1.86 -0.11 2.09
H -1.18 1.60 -1.13
H -3.37 0.12 -3.09
H -2.09 -1.78 0.31
H -0.66 -1.93 1.34
H -0.74 -2.14 -1.70
H -0.47 -3.45 -0.56
H 1.66 -2.43 0.19
H 1.68 -2.62 -1.56
H 1.05 -0.25 -1.86
H 3.71 1.55 -2.10
H 3.60 1.87 -0.45
H 1.18 -0.15 1.20
H 0.93 1.25 0.16